# Calculated enthalpies of homolysis of C=CC1C=CCCC1OC (gas phase, 298.15 K, machine-learned potential, ±0.5 kcal/mol)

| bond | radicals formed | enthalpy of homolysis (kcal/mol) |
| --- | --- | --- |
| C-H | [CH]=CC1C=CCCC1OC + hydrogen atom ([H]) | 110.7 |
| C-H | C=CC1[C]=CCCC1OC + hydrogen atom ([H]) | 109.6 |
| C-H | C=CC1C=[C]CCC1OC + hydrogen atom ([H]) | 109.4 |
| C-H | C=[C]C1C=CCCC1OC + hydrogen atom ([H]) | 107.7 |
| C-H | C=CC1C=CC[CH]C1OC + hydrogen atom ([H]) | 99.5 |
| C-H | [CH2]OC1CCC=CC1C=C + hydrogen atom ([H]) | 95.3 |
| C-H | C=CC1C=CCC[C]1OC + hydrogen atom ([H]) | 95.1 |
| C-O | C=CC1[CH]CCC=C1 + methoxy radical (C[O]) | 86.5 |
| C-C | vinyl radical ([CH]=C) + COC1[CH]C=CCC1 | 85.2 |
| C-H | C=CC1C=C[CH]CC1OC + hydrogen atom ([H]) | 84.1 |
| C-O | C=CC1C=CCCC1[O] + methyl radical ([CH3]) | 83.7 |
| C-H | C=C[C]1C=CCCC1OC + hydrogen atom ([H]) | 75.1 |